Distorted molecules, computed positions (Å), displacements from the relaxed shape (Å), forces (kcal/mol/Å, ±0.2) and work on the way back, half of force times distance (kcal/mol). Atoms in the order of the SMILES, hydrogens last

**C#C[C@H]1CC[C@@H](Cl)CC1**

atom,x (Å),y (Å),z (Å),dx (Å),dy (Å),dz (Å),Fx (kcal/mol/Å),Fy (kcal/mol/Å),Fz (kcal/mol/Å),work (kcal/mol)
C1,-1.403,2.637,-0.187,-0.014,-0.006,-0.011,13.7,-15.8,-8.6,0.0
C2,-0.669,1.783,-0.643,0.003,0.008,-0.037,-26.1,25.7,19.3,0.3
C3,0.184,0.725,-1.108,-0.009,0.023,-0.002,7.8,-25.3,19.6,0.3
C4,1.399,0.525,-0.188,-0.006,0.025,-0.002,-11.7,-78.6,-6.6,0.9
C5,1.006,-0.087,1.174,0.012,-0.031,-0.001,-9.6,39.3,-0.9,0.7
C6,0.228,-1.360,0.964,-0.005,-0.005,-0.030,-1.0,9.5,21.7,0.3
Cl7,-0.264,-1.993,2.568,-0.016,0.018,-0.027,-2.5,-3.3,4.0,0.1
C8,-0.983,-1.176,0.094,0.011,-0.007,-0.028,-31.5,1.5,18.1,0.4
C9,-0.559,-0.612,-1.244,0.026,0.003,-0.004,-51.0,21.8,-9.5,0.6
H10,-2.043,3.382,0.207,-0.026,-0.033,0.010,-1.8,3.0,0.5,0.0
H11,0.548,1.002,-2.054,-0.002,0.003,0.041,11.4,7.7,-32.3,0.7
H12,2.103,-0.210,-0.671,0.014,-0.011,0.004,-14.5,15.2,3.0,0.2
H13,1.926,1.388,-0.053,-0.011,-0.054,0.006,29.3,55.0,8.4,1.6
H14,1.898,-0.224,1.798,0.027,-0.002,-0.001,-6.9,-3.7,-4.0,0.1
H15,0.361,0.681,1.680,0.010,0.022,-0.011,9.6,-18.5,-4.3,0.1
H16,0.889,-2.102,0.584,0.002,0.012,0.021,10.0,-16.5,-11.6,0.2
H17,-1.683,-0.450,0.617,-0.007,0.026,0.001,17.2,-17.8,-13.7,0.3
H18,-1.540,-2.148,0.017,-0.025,-0.029,0.010,12.7,20.8,-3.3,0.5
H19,0.035,-1.309,-1.757,-0.021,0.027,-0.004,26.2,-21.3,-15.1,0.5
H20,-1.469,-0.487,-1.899,-0.001,-0.023,-0.037,18.6,1.3,15.4,0.3

Sum of the work: 8.2 kcal/mol. Energy above the relaxed shape: 8.1 kcal/mol

**O=[N+]([O-])[C@@H]1CC[C@@H]1c1ccncc1**

atom,x (Å),y (Å),z (Å),dx (Å),dy (Å),dz (Å),Fx (kcal/mol/Å),Fy (kcal/mol/Å),Fz (kcal/mol/Å),work (kcal/mol)
O1,-2.215,-0.157,0.951,0.055,0.082,0.076,-18.0,-59.7,48.1,1.1
N2,-2.174,0.444,-0.078,-0.098,-0.003,0.039,110.3,-135.0,-27.8,5.7
O3,-2.362,1.550,-0.173,0.026,-0.073,0.059,-61.4,204.8,-28.8,9.1
C4,-1.335,-0.130,-1.242,0.019,0.042,0.022,-16.3,-62.0,-12.9,1.6
C5,-1.590,-1.721,-1.478,0.001,-0.035,-0.098,7.5,57.9,114.6,6.6
C6,-0.263,-1.907,-0.582,0.010,0.040,0.036,1.7,-80.7,-63.6,2.8
C7,0.187,-0.537,-0.886,0.058,-0.058,0.005,-69.7,66.8,30.2,3.9
C8,0.785,0.331,0.160,-0.029,-0.008,0.002,-3.9,-72.2,-24.8,-0.3
C9,0.796,1.642,0.128,-0.030,-0.089,0.038,-1.5,190.5,-35.2,9.1
C10,1.488,2.530,1.064,0.002,0.080,-0.013,-15.6,-191.6,-6.3,7.6
N11,2.149,1.921,2.061,0.019,0.033,-0.042,1.8,4.0,10.4,0.1
C12,2.107,0.580,2.139,-0.008,0.025,-0.020,-10.7,-16.8,-17.0,0.0
C13,1.426,-0.257,1.180,-0.049,-0.003,-0.047,66.4,-11.5,98.8,3.9
H14,-1.539,0.504,-2.084,0.009,0.030,0.027,1.5,10.0,-2.9,-0.1
H15,-2.510,-2.039,-0.951,-0.004,0.017,-0.021,11.3,-1.3,-15.1,-0.1
H16,-1.537,-1.964,-2.470,0.005,0.024,-0.046,5.6,-18.3,-52.7,-1.0
H17,-0.482,-2.147,0.444,-0.020,-0.030,0.006,-2.9,5.8,6.0,0.0
H18,0.389,-2.732,-1.032,0.001,-0.016,-0.024,-13.8,23.2,21.3,0.4
H19,0.662,-0.378,-1.804,-0.032,0.039,0.019,22.5,-5.9,-32.5,0.8
H20,0.341,2.281,-0.728,0.021,0.027,-0.018,9.2,-37.2,29.1,0.7
H21,1.451,3.513,1.066,-0.046,-0.018,0.021,-3.4,101.6,-8.5,0.9
H22,2.637,0.103,2.995,0.000,-0.006,-0.001,-9.6,12.0,-18.5,0.0
H23,1.558,-1.337,1.372,0.061,-0.008,0.031,-10.9,15.3,-11.8,0.6

Sum of the work: 53.6 kcal/mol. Energy above the relaxed shape: 52.6 kcal/mol